Proton affinities (calculated, gas phase, 298.15 K, ±0.5 kcal/mol)

O=C1OCCC1C1CO1:

| ion formed | atom | proton affinity (kcal/mol) |
| --- | --- | --- |
| [OH+]=C1OCCC1C1CO1 | O | 206.1 |
| O=C1[OH+]CCC1C1CO1 | O | 184.3 |

CC(C)(C)CN=CCO:

| ion formed | atom | proton affinity (kcal/mol) |
| --- | --- | --- |
| CC(C)(C)C[NH+]=CCO | N | 227.8 |

Oc1ccc(Br)nn1:

| ion formed | atom | proton affinity (kcal/mol) |
| --- | --- | --- |
| Oc1ccc(Br)[nH+]n1 | N | 214.3 |
| Oc1ccc(Br)n[nH+]1 | N | 211.3 |
| [OH2+]c1ccc(Br)nn1 | O | 163.7 |

CC(Cl)CCO:

| ion formed | atom | proton affinity (kcal/mol) |
| --- | --- | --- |
| CC(Cl)CC[OH2+] | O | 194.6 |

COCC(=O)C1CO1:

| ion formed | atom | proton affinity (kcal/mol) |
| --- | --- | --- |
| COCC(=[OH+])C1CO1 | O | 201.5 |
| C[OH+]CC(=O)C1CO1 | O | 198.1 |
| COCC(=O)C1C[OH+]1 | O | 197.8 |

CC(C)CC=NO:

| ion formed | atom | proton affinity (kcal/mol) |
| --- | --- | --- |
| CC(C)CC=[NH+]O | N | 205.7 |
| CC(C)CC=N[OH2+] | O | 182.9 |

CC(=O)CCC1CC1:

| ion formed | atom | proton affinity (kcal/mol) |
| --- | --- | --- |
| CC(=[OH+])CCC1CC1 | O | 205.7 |

COCCC(=O)SC:

| ion formed | atom | proton affinity (kcal/mol) |
| --- | --- | --- |
| COCCC(=[OH+])SC | O | 213.4 |
| COCCC(=O)[SH+]C | S | 196.0 |